Heats of reaction (computed, isolated molecules, 298.15 K, ±3 kJ/mol):

{"reaction": "COC(=O)c1cc(N(C)C)[nH]n1 + ClCl → COC(=O)c1n[nH]c(N(C)C)c1Cl + Cl", "reaction_enthalpy_kj_per_mol": -97.3, "delta_g_kj_per_mol": -94.8, "log10_k": 16.6}
{"reaction": "COC(=O)c1cc(N(C)C)[nH]n1 + ClCl → COC(=O)c1cc(N(C)CCl)[nH]n1 + Cl", "reaction_enthalpy_kj_per_mol": -136.1, "delta_g_kj_per_mol": -132.9, "log10_k": 23.3}
{"reaction": "COC(=O)c1cc(N(C)C)[nH]n1 + O → CN(C)c1cc(C(=O)O)n[nH]1 + CO", "reaction_enthalpy_kj_per_mol": 14.2, "delta_g_kj_per_mol": 9.7, "log10_k": -1.7}
{"reaction": "COC(=O)c1cc(N(C)C)[nH]n1 + O[N+](=O)[O-] → COC(=O)c1n[nH]c(N(C)C)c1[N+](=O)[O-] + O", "reaction_enthalpy_kj_per_mol": -90.3, "delta_g_kj_per_mol": -83.4, "log10_k": 14.6}
{"reaction": "COC(=O)c1cc(N(C)C)[nH]n1 + ClCl → CN(C)c1cc(C(=O)OCCl)n[nH]1 + Cl", "reaction_enthalpy_kj_per_mol": -119.4, "delta_g_kj_per_mol": -115.7, "log10_k": 20.3}